## Deprotonation enthalpies (calculated, gas phase, 298.15 K, ±0.5 kcal/mol)

### C#Cc1ccncc1C(=O)OC

ion formed: atom, deprotonation enthalpy (kcal/mol)
[C-]#Cc1ccncc1C(=O)OC: C, 360.4

### C#Cc1ccncc1C(C)(C)C

[C-]#Cc1ccncc1C(C)(C)C: C, 361.5

### C#Cc1ccncc1C(C)C

[C-]#Cc1ccncc1C(C)C: C, 362.3

### C#Cc1ccncc1C(N)=O

[C-]#Cc1ccncc1C(N)=O: C, 349.1
C#Cc1ccncc1C([NH-])=O: N, 351.2